Distorted molecules, computed positions (Å) and forces (eV/Å, ±0.009). Atoms in the order of the SMILES, hydrogens last

# CC(=O)C/C=C/[C@@H]1C[C@@H]1c1ccc(Cl)cc1

Energy above the relaxed shape: 5.694 eV

Positions:
C1 0.574 1.952 -1.840
C2 -0.067 0.559 -2.513
O3 -1.245 0.465 -2.997
C4 0.872 -0.654 -2.764
C5 0.661 -1.687 -1.465
C6 1.375 -1.430 -0.381
C7 1.048 -2.099 0.898
C8 -0.188 -2.741 1.250
C9 0.256 -1.532 2.010
C10 -0.385 -0.057 1.712
C11 0.267 1.040 2.174
C12 -0.141 2.389 1.927
C13 -1.307 2.505 1.099
Cl14 -2.014 3.997 0.577
C15 -1.871 1.247 0.470
C16 -1.552 0.055 0.780
H17 0.714 1.582 -1.047
H18 1.316 2.141 -2.638
H19 -0.326 2.558 -2.011
H20 1.942 -0.341 -2.679
H21 0.698 -1.161 -3.539
H22 -0.292 -2.032 -1.398
H23 2.379 -1.106 -0.382
H24 1.932 -2.844 1.305
H25 -0.383 -3.668 1.879
H26 -0.953 -2.732 0.537
H27 0.548 -1.517 3.035
H28 1.069 0.963 2.845
H29 0.236 3.211 2.380
H30 -2.733 1.488 -0.268
H31 -1.954 -0.757 0.267

Forces:
C1 -4.872 1.383 -14.114
C2 -2.457 -0.294 -2.639
O3 3.751 0.724 2.096
C4 2.090 2.689 8.991
C5 1.926 4.702 -2.598
C6 -0.358 -2.249 1.106
C7 4.876 -3.186 1.573
C8 -2.219 -1.737 1.994
C9 -2.131 4.168 -0.883
C10 -0.725 -3.537 -1.534
C11 -0.811 1.584 0.053
C12 -4.368 -2.909 -3.003
C13 1.397 -2.668 -0.202
Cl14 0.287 -0.204 0.312
C15 -3.321 8.496 -1.710
C16 4.803 -3.027 3.352
H17 3.065 -3.757 11.698
H18 0.207 0.258 1.322
H19 0.697 0.378 0.798
H20 -0.815 -0.176 -0.307
H21 -1.645 -3.394 -6.397
H22 -2.498 -1.443 0.091
H23 0.773 1.134 -0.380
H24 -1.602 2.333 -1.083
H25 1.290 0.992 -0.975
H26 -1.355 0.732 -0.802
H27 0.423 -0.765 0.398
H28 1.142 -0.548 0.692
H29 1.458 2.259 1.271
H30 1.579 -0.570 1.215
H31 -0.585 -1.363 -0.337

Bond to hydrogen, length, relaxed length, force on H away from its neighbour:
C1–H17 0.886 1.091 12.521
C1–H18 1.106 1.091 -0.771
C1–H19 1.098 1.087 -0.487
C4–H20 1.118 1.090 -0.853
C4–H21 0.942 1.089 7.391
C5–H22 1.016 1.084 2.840
C6–H23 1.055 1.086 1.084
C7–H24 1.226 1.082 -2.933
C8–H25 1.137 1.079 -1.569
C8–H26 1.046 1.078 1.544
C9–H27 1.066 1.081 0.488
C11–H28 1.049 1.082 1.357
C12–H29 1.011 1.080 2.949
C15–H30 1.160 1.079 -2.065
C16–H31 1.041 1.080 1.455

# Brc1cc(-c2ccncc2)n[nH]1

Energy above the relaxed shape: 0.302 eV

Positions:
Br1 2.063 -2.910 -3.315
C2 1.398 -1.560 -2.228
C3 0.651 -1.610 -1.079
C4 0.468 -0.251 -0.730
C5 -0.260 0.300 0.416
C6 -0.890 -0.526 1.343
C7 -1.566 0.049 2.411
N8 -1.658 1.364 2.614
C9 -1.055 2.235 1.733
C10 -0.348 1.677 0.619
N11 1.062 0.561 -1.605
N12 1.621 -0.259 -2.507
H13 0.300 -2.495 -0.580
H14 -0.860 -1.602 1.245
H15 -2.062 -0.580 3.140
H16 -1.127 3.215 1.893
H17 0.124 2.360 -0.071
H18 2.132 0.119 -3.284

Forces:
Br1 -0.002 -0.001 -0.001
C2 0.009 0.023 -0.013
C3 -0.009 -0.030 0.017
C4 0.001 0.066 0.006
C5 -0.162 0.156 0.248
C6 0.021 0.000 -0.025
C7 0.146 0.431 -0.214
N8 0.259 1.460 -0.314
C9 0.550 -7.129 -1.206
C10 -0.577 1.452 0.968
N11 0.008 -0.013 -0.019
N12 0.018 0.002 -0.034
H13 0.002 0.007 -0.002
H14 0.001 -0.018 -0.003
H15 0.003 0.046 0.001
H16 -0.332 3.660 0.691
H17 0.077 -0.098 -0.125
H18 -0.010 -0.012 0.025

Bond to hydrogen, length, relaxed length, force on H away from its neighbour:
C3–H13 1.075 1.075 -0.007
C6–H14 1.081 1.081 0.018
C7–H15 1.083 1.083 -0.027
C9–H16 0.996 1.082 3.738
C10–H17 1.080 1.080 0.052
N12–H18 1.004 1.004 -0.029